Molecules relaxed and distorted, computed positions (Å). Atoms in the order of the SMILES, hydrogens last

O=C(CC1CC1)/N=C\Cc1ccccc1:

Relaxed:
atom,x (Å),y (Å),z (Å)
O1,1.484,-1.867,0.320
C2,1.431,-0.717,0.692
C3,1.406,0.482,-0.226
C4,1.446,0.110,-1.678
C5,1.986,1.103,-2.666
C6,2.771,-0.138,-2.330
N7,1.499,-0.383,2.059
C8,0.543,-0.641,2.854
C9,-0.796,-1.248,2.488
C10,-1.489,-0.518,1.366
C11,-1.949,0.786,1.561
C12,-2.551,1.488,0.525
C13,-2.707,0.890,-0.723
C14,-2.263,-0.411,-0.923
C15,-1.655,-1.110,0.116
H16,0.510,1.060,0.016
H17,2.258,1.114,0.035
H18,0.626,-0.510,-2.012
H19,2.347,2.045,-2.281
H20,1.520,1.160,-3.638
H21,3.652,-0.025,-1.716
H22,2.833,-0.917,-3.073
H23,0.711,-0.411,3.903
H24,-1.425,-1.248,3.378
H25,-0.628,-2.288,2.205
H26,-1.826,1.257,2.528
H27,-2.899,2.498,0.689
H28,-3.174,1.436,-1.531
H29,-2.380,-0.881,-1.889
H30,-1.283,-2.112,-0.050

32.8 kcal/mol higher:
atom,x (Å),y (Å),z (Å)
O1,1.484,-1.867,0.320
C2,1.431,-0.717,0.692
C3,1.406,0.482,-0.226
C4,1.446,0.110,-1.678
C5,1.986,1.103,-2.666
C6,2.771,-0.138,-2.330
N7,1.499,-0.383,2.059
C8,0.543,-0.641,2.854
C9,-0.796,-1.248,2.488
C10,-1.489,-0.518,1.366
C11,-1.949,0.786,1.561
C12,-2.551,1.488,0.525
C13,-2.614,0.781,-0.561
C14,-2.263,-0.411,-0.923
C15,-1.655,-1.110,0.116
H16,0.510,1.060,0.016
H17,2.258,1.114,0.035
H18,0.626,-0.510,-2.012
H19,2.347,2.045,-2.281
H20,1.520,1.160,-3.638
H21,3.652,-0.025,-1.716
H22,2.833,-0.917,-3.073
H23,0.711,-0.411,3.903
H24,-1.425,-1.248,3.378
H25,-0.628,-2.288,2.205
H26,-1.826,1.257,2.528
H27,-2.899,2.498,0.689
H28,-3.174,1.436,-1.531
H29,-2.380,-0.881,-1.889
H30,-1.283,-2.112,-0.050

NC[C@H]1O[C@@H]1Cc1ccccc1:

29.5 kcal/mol higher:
atom,x (Å),y (Å),z (Å)
N1,3.358,0.760,-0.594
C2,2.949,0.146,0.593
C3,1.649,0.739,1.125
O4,1.475,2.105,1.051
C5,0.648,1.347,0.227
C6,-0.744,1.363,0.596
C7,-1.473,0.132,0.013
C8,-1.627,-1.083,0.865
C9,-2.217,-2.181,0.214
C10,-2.686,-2.216,-1.079
C11,-2.612,-1.022,-1.794
C12,-1.952,0.135,-1.268
H13,4.312,0.542,-0.902
H14,3.570,1.773,-0.477
H15,2.855,-0.863,0.407
H16,3.713,0.279,1.470
H17,1.312,0.325,2.038
H18,0.922,1.323,-0.824
H19,-1.171,2.213,0.185
H20,-0.893,1.347,1.696
H21,-1.290,-1.007,1.812
H22,-2.359,-3.038,0.839
H23,-3.099,-3.090,-1.509
H24,-2.887,-1.032,-2.824
H25,-1.867,0.918,-1.911

Relaxed:
atom,x (Å),y (Å),z (Å)
N1,3.378,0.830,-0.610
C2,2.972,0.161,0.617
C3,1.666,0.717,1.113
O4,1.532,2.145,1.044
C5,0.676,1.323,0.232
C6,-0.787,1.332,0.592
C7,-1.476,0.119,0.030
C8,-1.639,-1.029,0.803
C9,-2.229,-2.170,0.271
C10,-2.661,-2.179,-1.051
C11,-2.504,-1.039,-1.832
C12,-1.916,0.100,-1.294
H13,4.263,0.466,-0.933
H14,3.505,1.816,-0.423
H15,2.836,-0.903,0.416
H16,3.703,0.248,1.430
H17,1.314,0.293,2.050
H18,0.915,1.360,-0.824
H19,-1.243,2.243,0.200
H20,-0.878,1.359,1.678
H21,-1.308,-1.027,1.835
H22,-2.352,-3.051,0.886
H23,-3.122,-3.063,-1.467
H24,-2.842,-1.036,-2.860
H25,-1.802,0.987,-1.904